Enthalpies of isomers (calculated, isolated molecules, 298.15 K)

**C10H13NOS (±0.2 kcal/mol)**

isomer,relative enthalpy (kcal/mol)
c1nc2c(s1)C[C@H]1OCCC[C@@H]1C2,0.0
c1nc2c(s1)C[C@H]1OCCC[C@H]1C2,7.7

**C11H15NO2 (±0.6 kcal/mol)**

isomer,relative enthalpy (kcal/mol)
CC(=O)Oc1cccc(C(C)(C)C)n1,0.0
C=C(C)[C@H]1C(=O)NC(=O)[C@@H]1C1CCC1,17.8

**C7H15NO (±0.19 kcal/mol)**

isomer,relative enthalpy (kcal/mol)
C/N=C(\COC)C(C)C,0.0
C/N=C(/COC)C(C)C,0.5